One bond to hydrogen stretched or pressed: computed positions (Å) and forces (eV/Å, ±0.009); atoms in the order of the SMILES, hydrogens last

molecule             bond    relaxed length (Å)  length (Å)  force on H, away from its neighbour (eV/Å)  energy above the relaxed shape (eV)
Nc1cccc(C(F)(F)F)c1  C4–H15  1.080               1.296       -4.196                                      0.553

Nc1cccc(C(F)(F)F)c1:

N1: at (0.866, 0.821, 2.487); force (0.040, 0.027, -0.033)
C2: at (0.664, 0.515, 1.143); force (-0.047, -0.030, -0.002)
C3: at (1.555, 0.969, 0.168); force (0.239, 0.129, -0.125)
C4: at (1.323, 0.711, -1.175); force (2.432, 1.225, -2.556)
C5: at (0.199, 0.000, -1.578); force (0.135, 0.060, -0.241)
C6: at (-0.686, -0.449, -0.606); force (0.042, 0.026, 0.057)
C7: at (-1.935, -1.170, -1.016); force (-0.031, -0.053, -0.020)
F8: at (-2.955, -0.320, -1.211); force (0.008, 0.004, 0.001)
F9: at (-1.774, -1.848, -2.157); force (0.003, 0.020, 0.026)
F10: at (-2.339, -2.046, -0.087); force (0.020, 0.025, -0.019)
C11: at (-0.465, -0.199, 0.742); force (-0.031, -0.008, 0.019)
H12: at (0.413, 0.198, 3.133); force (-0.011, -0.020, 0.012)
H13: at (1.825, 0.988, 2.740); force (-0.016, -0.003, -0.005)
H14: at (2.433, 1.528, 0.469); force (-0.035, -0.021, 0.001)
H15: at (2.168, 1.137, -2.061); force (-2.735, -1.379, 2.868)
H16: at (0.018, -0.207, -2.621); force (-0.011, -0.004, 0.017)
H17: at (-1.168, -0.559, 1.481); force (0.000, 0.001, 0.000)